## Calculated tautomers (gas phase, 298.15 K, ±0.013 to 0.03 eV)

{"tautomer_a": "OC(=CCF)Cc1ccc(C(F)(F)F)cc1", "tautomer_b": "OC(=Cc1ccc(C(F)(F)F)cc1)CCF", "delta_h_a_to_b_ev": -0.125, "delta_g_a_to_b_ev": -0.110, "b_at_equilibrium": 99}
{"tautomer_a": "OC(=CCF)Cc1ccc(C(F)(F)F)cc1", "tautomer_b": "O=C(CCF)Cc1ccc(C(F)(F)F)cc1", "delta_h_a_to_b_ev": -0.387, "delta_g_a_to_b_ev": -0.403, "b_at_equilibrium": ">99"}
{"tautomer_a": "OC(=CCl)CBr", "tautomer_b": "O=C(CCl)CBr", "delta_h_a_to_b_ev": -0.239, "delta_g_a_to_b_ev": -0.254, "b_at_equilibrium": ">99"}
{"tautomer_a": "OC(=CCl)CBr", "tautomer_b": "OC(=CBr)CCl", "delta_h_a_to_b_ev": 0.050, "delta_g_a_to_b_ev": 0.053, "b_at_equilibrium": 11}
{"tautomer_a": "OC(=CCl)COc1ccccc1", "tautomer_b": "OC(=COc1ccccc1)CCl", "delta_h_a_to_b_ev": -0.009, "delta_g_a_to_b_ev": -0.024, "b_at_equilibrium": 72}
{"tautomer_a": "OC(=CCl)COc1ccccc1", "tautomer_b": "O=C(CCl)COc1ccccc1", "delta_h_a_to_b_ev": -0.261, "delta_g_a_to_b_ev": -0.271, "b_at_equilibrium": ">99"}
{"tautomer_a": "OC(=CF)C[SiH3]", "tautomer_b": "OC(=C[SiH3])CF", "delta_h_a_to_b_ev": -0.078, "delta_g_a_to_b_ev": -0.069, "b_at_equilibrium": 94}
{"tautomer_a": "OC(=CF)C[SiH3]", "tautomer_b": "O=C(CF)C[SiH3]", "delta_h_a_to_b_ev": -0.458, "delta_g_a_to_b_ev": -0.480, "b_at_equilibrium": ">99"}
{"tautomer_a": "OC(=COC(F)(F)F)CC1CCC1", "tautomer_b": "O=C(COC(F)(F)F)CC1CCC1", "delta_h_a_to_b_ev": -0.333, "delta_g_a_to_b_ev": -0.347, "b_at_equilibrium": ">99"}
{"tautomer_a": "OC(=COC(F)(F)F)CC1CCC1", "tautomer_b": "OC(=CC1CCC1)COC(F)(F)F", "delta_h_a_to_b_ev": 0.108, "delta_g_a_to_b_ev": 0.097, "b_at_equilibrium": 2}
{"tautomer_a": "OC(=COC(F)(F)F)COC(F)(F)F", "tautomer_b": "O=C(COC(F)(F)F)COC(F)(F)F", "delta_h_a_to_b_ev": -0.257, "delta_g_a_to_b_ev": -0.233, "b_at_equilibrium": ">99"}